# Geometry and vibrations of CC[C@@H](CO)c1ccncc1, C9H13NO (calculated, isolated molecules, Å, at the energy minimum)

Harmonic vibrations (cm^-1): 31, 72, 93, 156, 165, 199, 249, 269, 323, 377, 385, 436, 463, 559, 588, 677, 752, 763, 810, 838, 889, 930, 974, 982, 1006, 1009, 1026, 1072, 1091, 1092, 1102, 1128, 1151, 1199, 1234, 1245, 1263, 1284, 1305, 1354, 1379, 1384, 1404, 1419, 1426, 1448, 1495, 1507, 1512, 1515, 1531, 1608, 1646, 3004, 3030, 3039, 3042, 3070, 3102, 3114, 3121, 3171, 3172, 3190, 3193, 3822
Zero-point energy: 129.9 kcal/mol
Entropy at 298.15 K (vibrations below 60 cm^-1 counted as 60): 429.7 J/(mol K)
Rotational constants (GHz): 1.464, 0.858, 0.681

24
CC[C@@H](CO)c1ccncc1
C 0.3158 0.9154 -1.6958
H 0.7865 1.5465 1.1490
H 2.5242 -0.6645 -1.6202
C -0.5659 0.7597 2.6071
C 0.5391 -0.3439 -0.8568
H 0.1405 -1.2040 -1.4016
C -1.1493 1.1639 -2.0228
O 2.3054 -1.8035 0.0187
H -1.5769 0.3160 -2.5583
H 2.4734 0.2605 -0.1181
C -0.1621 -0.2769 0.4764
H 0.8886 0.8164 -2.6205
C -1.6774 -1.1593 2.1213
H -0.3818 1.5547 3.3183
H 0.7279 1.7796 -1.1689
C 2.0323 -0.5885 -0.6518
H -1.7347 1.3151 -1.1164
H 1.8914 -1.7654 0.8843
H -2.3872 -1.9125 2.4387
C -1.0690 -1.2539 0.8737
N -1.4431 -0.1738 2.9890
C 0.0908 0.7522 1.3842
H -1.3045 -2.0817 0.2184
H -1.2641 2.0478 -2.6480